## Calculated enthalpies of isomers (isolated molecules, 298.15 K, from a machine-learned potential, ±1.2 kJ/mol)

### C12H24BNO3S

| isomer | relative enthalpy (kJ/mol) |
| --- | --- |
| CO[C@@](N)(C1CCC1)[C@@H](B(O)O)[C@H]1CCCSC1 | 0 |
| CO[C@@](N)(C1CCC1)[C@H](B(O)O)[C@H]1CCCSC1 | 2 |
| CO[C@@](N)(C1CCC1)[C@H](B(O)O)[C@@H]1CCCSC1 | 5 |
| CO[C@@](N)(C1CCC1)[C@@H](B(O)O)[C@@H]1CCCSC1 | 8 |

### C15H19N3O

| isomer | relative enthalpy (kJ/mol) |
| --- | --- |
| O=Cc1n[nH]cc1C#C[C@@H]1CCC[C@@H]2CCN[C@H]2C1 | 0 |
| O=Cc1n[nH]cc1C#C[C@@H]1CCC[C@@H]2CCN[C@@H]2C1 | 4 |
| O=Cc1n[nH]cc1C#C[C@@H]1CCC[C@H]2CCN[C@@H]2C1 | 8 |
| O=Cc1n[nH]cc1C#C[C@@H]1CCC[C@H]2CCN[C@H]2C1 | 10 |

### C10H8N2

| isomer | relative enthalpy (kJ/mol) |
| --- | --- |
| C=Cc1ccc2cnccc2n1 | 0 |
| C=Cc1cnc2ncccc2c1 | 7 |
| C=Cc1cccc2nccnc12 | 12 |
| c1cnc2c3c(ccc2n1)CC3 | 63 |
| C=Cc1ccc2ccnnc2c1 | 91 |
| C#Cc1ccc(NN)c(C#C)c1 | 357 |